Enthalpies of isomers of C12H14FNO2 (computed, isolated molecules, 298.15 K, ±0.3 kcal/mol)

isomer: relative enthalpy (kcal/mol)
- CC(C)/C=N\OC(=O)Cc1ccc(F)cc1: 0.9
- CC(C)/C=N/OC(=O)Cc1ccc(F)cc1: 0.0